## Isomers, calculated (isolated molecules, 298.15 K)

### C7H9NO2 (±0.8 kJ/mol)

isomer,enthalpy above the lowest of these (kJ/mol)
C#C[C@@H]1CO[C@@H](C(N)=O)C1,0.0
C#C[C@@H]1CO[C@H](C(N)=O)C1,1.6

### C9H20NP (±0.9 kJ/mol)

isomer,enthalpy above the lowest of these (kJ/mol)
CP(C)[C@H]1CC[C@H](CN)CC1,0.0
CP(C)[C@H]1CC[C@@H](CN)CC1,5.5

### C9H18S (±0.8 kJ/mol)

isomer,enthalpy above the lowest of these (kJ/mol)
CC(C)(C)[C@@H]1CCC[C@H]1S,0.0
CC(C)(C)[C@@H]1CCC[C@@H]1S,12.4

### C4H4N4O3S (±2 kJ/mol)

isomer,enthalpy above the lowest of these (kJ/mol)
O=C(O)CC(=O)Nc1nnns1,0.0
COC(=O)NC(=O)c1nnns1,59.3
NC(=O)C(=O)COc1nnns1,123.4
CC(=O)Nc1nsc([N+](=O)[O-])n1,227.9